Computed positions (bohr) and forces (hartree/bohr, ±0.00018), a distorted molecule. Atoms in the order of the SMILES, hydrogens last

C[S@](=O)/C=C/[C@@H]1C[C@@H]1[Si](C)(C)C

Energy above the relaxed shape: 0.0061 hartree

{"atoms": ["C", "S", "O", "C", "C", "C", "C", "C", "Si", "C", "C", "C", "H", "H", "H", "H", "H", "H", "H", "H", "H", "H", "H", "H", "H", "H", "H", "H", "H", "H"],
 "positions": [[4.838, 6.05, 1.724], [3.923, 5.599, -1.519], [1.166, 6.088, -1.648], [4.324, 2.27, -1.536], [2.313, 0.828, -1.999], [2.304, -1.939, -2.108], [0.387, -3.244, -3.754], [0.102, -3.385, -0.925], [-2.572, -1.921, 0.864], [-4.302, 0.517, -1.017], [-4.8, -4.546, 1.654], [-1.318, -0.471, 3.828], [3.544, 4.981, 2.911], [6.778, 5.41, 1.975], [4.699, 8.062, 2.118], [6.226, 1.57, -1.253], [0.535, 1.803, -2.302], [4.134, -2.838, -1.953], [-0.904, -2.044, -4.786], [1.053, -5.083, -4.855], [0.703, -5.178, -0.128], [-4.754, -0.158, -2.913], [-6.088, 0.941, -0.077], [-3.265, 2.287, -1.188], [-6.371, -3.862, 2.799], [-3.852, -6.037, 2.717], [-5.585, -5.393, -0.053], [-0.324, -1.859, 4.982], [0.001, 1.051, 3.379], [-2.84, 0.329, 4.965]],
 "forces": [[0.0002, 0.0001, -0.0003], [0.0, -0.0002, 0.0002], [0.0, 0.0, 0.0], [-0.0002, 0.0001, 0.0001], [0.0004, 0.0007, -0.0002], [0.0007, -0.0018, -0.0007], [0.016, -0.042, -0.0231], [-0.0002, -0.0007, -0.0008], [-0.0003, -0.0001, -0.0001], [0.0002, -0.0005, -0.0001], [0.0003, 0.0, 0.0001], [0.0002, 0.0006, -0.0004], [-0.0001, 0.0, 0.0001], [0.0, 0.0001, 0.0001], [0.0, -0.0001, 0.0], [0.0001, -0.0001, 0.0], [-0.0002, 0.0001, 0.0], [-0.0003, 0.0004, 0.0001], [0.0, -0.0011, -0.0013], [-0.0162, 0.0445, 0.0258], [0.0001, 0.0001, 0.0001], [-0.0001, 0.0, 0.0], [-0.0003, 0.0, 0.0002], [0.0002, 0.0004, -0.0001], [-0.0003, 0.0001, 0.0001], [0.0001, -0.0001, 0.0001], [0.0, 0.0, -0.0001], [0.0002, -0.0002, 0.0002], [-0.0001, -0.0002, 0.0001], [-0.0001, -0.0001, 0.0001]]}